## Enthalpies of isomers, calculated (gas phase, 298.15 K)

### C5H9N3O3 (±0.5 kcal/mol)

isomer: ΔH relative to the lowest isomer listed (kcal/mol)
- CN(C)CC(=O)/N=C\[N+](=O)[O-]: 111.8
- N[C@H]1CCN([N+](=O)[O-])C(=O)C1: 93.6
- NN1CC[C@H]([N+](=O)[O-])CC1=O: 89.0
- CCOc1nonc1[C@H](N)O: 82.4
- NCN1C[C@H]([N+](=O)[O-])CC1=O: 73.9
- NC(=O)CNC(=O)NCC=O: 0.0

### C9H14O (±0.5 kcal/mol)

- C=CC/C(=C\OC)C1CC1: 38.9
- C=C/C=C/[C@H](O)C1CCC1: 23.6
- C=C[C@H]1CO[C@@H](C2CC2)C1: 21.8
- C=CCC(CC=C)CC=O: 14.5
- C=C[C@H]1C=CCC[C@@H]1OC: 14.0
- CC(=O)C/C=C(/C)C1CC1: 11.0
- O=C[C@H]1CCC[C@@H]1C1CC1: 4.5
- C=C(/C=C/CC)CC(C)=O: 0.0

### C11H16BN5O6S (±0.3 kcal/mol)

- CCc1nnc(NC(=O)[C@H]2C[C@H]2S(C)(=O)=O)nc1B(O)O/C=N/O: 9.0
- CCc1nnc(NC(=O)[C@H]2C[C@H]2S(C)(=O)=O)nc1B(O)O/C=N\O: 3.6
- CCc1nnc(NC(=O)[C@H]2C[C@@H]2S(C)(=O)=O)nc1B(O)O/C=N\O: 2.0
- CCc1nnc(NC(=O)[C@H]2C[C@@H]2S(C)(=O)=O)nc1B(O)O/C=N/O: 0.0

### C12H10ClNO (±0.2 kcal/mol)

- N#C[C@H]1CC[C@H](c2ccc(Cl)cc2)C1=O: 0.4
- N#C[C@H]1CC[C@@H](c2ccc(Cl)cc2)C1=O: 0.0

### C11H11NO2 (±0.2 kcal/mol)

- O=C/C=N\C(=O)CCc1ccccc1: 1.5
- O=C/C=N/C(=O)CCc1ccccc1: 0.0

### C5H8F4O2 (±0.2 kcal/mol)

- O[C@H](CC(F)F)[C@H](O)C(F)F: 0.9
- O[C@@H](C(F)F)[C@H](O)CC(F)F: 0.0

### C6H12FN (±0.4 kcal/mol)

- CC1CCN(F)CC1: 45.6
- CN1CCC(F)CC1: 11.5
- N[C@H]1CCCC[C@@H]1F: 0.0

### C14H17NO2 (±0.3 kcal/mol)

- C=C[C@H](OC/C=C\c1ccc(N)cc1)C(C)=O: 1.7
- C=C[C@H](OC/C=C/c1ccc(N)cc1)C(C)=O: 0.0